# Geometry and vibrations of c1cc(SC[C@H]2CO[C@H]3O[C@@H]4CCCC[C@H]4[C@H]23)c2ccnnc2c1, C19H22N2O2S (computed, isolated molecules, Å, at the energy minimum)

Vibrational wavenumbers, cm⁻¹: 14, 28, 37, 64, 78, 99, 118, 130, 175, 180, 189, 206, 222, 249, 280, 332, 341, 364, 379, 392, 414, 432, 435, 467, 477, 495, 510, 522, 559, 570, 584, 624, 634, 669, 674, 689, 740, 774, 804, 827, 833, 842, 846, 853, 861, 874, 900, 910, 945, 947, 956, 987, 996, 1003, 1004, 1007, 1026, 1043, 1048, 1070, 1073, 1079, 1089, 1098, 1114, 1122, 1139, 1146, 1176, 1180, 1182, 1197, 1199, 1209, 1219, 1223, 1232, 1234, 1267, 1269, 1277, 1287, 1300, 1310, 1317, 1334, 1350, 1358, 1368, 1370, 1377, 1381, 1390, 1394, 1414, 1421, 1423, 1434, 1458, 1467, 1472, 1492, 1494, 1504, 1511, 1517, 1521, 1584, 1614, 1647, 2931, 2979, 2992, 3008, 3013, 3026, 3028, 3038, 3042, 3042, 3047, 3080, 3085, 3088, 3090, 3096, 3098, 3185, 3200, 3201, 3216, 3221
Zero-point energy: 241.1 kcal/mol
Entropy at 298.15 K (vibrations below 60 cm^-1 counted as 60): 600.5 J/(mol K)
Rotational constants (GHz): 0.339, 0.161, 0.137

46
C19H22N2O2S
C 1.3452 -4.3768 2.4166
C 1.9667 -3.1205 2.2246
C 1.6652 -2.3292 1.1413
S 2.4536 -0.7520 0.9483
C 1.5233 0.1954 2.1899
C 0.0762 0.4469 1.8201
C -0.7172 1.0872 3.0121
O -1.6434 2.0565 2.4785
C -1.6480 1.7780 1.1008
O -2.0866 2.7946 0.2486
C -1.1493 2.8087 -0.8508
C -1.7749 2.9382 -2.2152
C -0.6273 2.9921 -3.2330
C 0.3511 1.8204 -3.0992
C 0.8865 1.6560 -1.6724
C -0.3031 1.5231 -0.7403
C -0.1983 1.5069 0.7706
C 0.7222 -2.8014 0.1800
C 0.3301 -2.1103 -0.9783
C -0.5914 -2.7075 -1.7967
N -1.1462 -3.9258 -1.5556
N -0.8017 -4.5888 -0.4933
C 0.1124 -4.0628 0.3755
C 0.4330 -4.8447 1.5109
H 1.6059 -4.9665 3.2836
H 2.6979 -2.7710 2.9411
H 1.6010 -0.3364 3.1391
H 2.0625 1.1393 2.2913
H -0.3967 -0.4985 1.5428
H -1.2616 0.3287 3.5758
H -0.0457 1.6156 3.6905
H -2.2694 0.8840 0.9304
H -0.4780 3.6636 -0.6964
H -2.4240 2.0803 -2.4045
H -2.3852 3.8388 -2.2795
H -0.0788 3.9270 -3.0877
H -1.0298 3.0213 -4.2456
H 1.1759 1.9524 -3.8003
H -0.1595 0.8954 -3.3859
H 1.5531 0.7960 -1.6039
H 1.4754 2.5336 -1.3880
H -0.9209 0.6785 -1.0696
H 0.3455 2.4109 1.0743
H 0.7489 -1.1422 -1.2087
H -0.9375 -2.2346 -2.7041
H -0.0574 -5.8007 1.6225